## Electron affinities of radicals, calculated (gas phase, 298.15 K, machine-learned potential, ±2 kJ/mol)

radical: anion; electron affinity (kJ/mol)
- CCc1ccnc(C[O])n1: CCc1ccnc(C[O-])n1; 195